**Conformers, calculated (isolated molecules, atoms numbered as in the SMILES, hydrogens last, machine-learned potential, ±0.004 eV)**

C[C@H](O[C@H]1CC[C@@H]([C@](O)(/C=N\O)c2ncccn2)C1)B(O)O

conformer: shape | relative energy (eV)
- 1: C1-C2-O3-C4 86°; C2-O3-C4-C5 88°; C6-C7-C8-O9 -176°; C7-C8-O9-H33 175°; C7-C8-C10-N11 175°; hydrogen bond O9-H···O12 2.12 Å; hydrogen bond O22-H···O3 2.18 Å | 0.000
- 2: C1-C2-O3-C4 73°; C2-O3-C4-C5 61°; C6-C7-C8-O9 -63°; C7-C8-O9-H33 97°; C7-C8-C10-N11 162°; hydrogen bond O9-H···N14 1.96 Å; hydrogen bond O12-H···O9 1.81 Å; hydrogen bond O21-H···O3 2.03 Å | 0.048
- 3: C1-C2-O3-C4 158°; C2-O3-C4-C5 168°; C6-C7-C8-O9 171°; C7-C8-O9-H33 165°; C7-C8-C10-N11 -95°; hydrogen bond O9-H···N14 2.18 Å; hydrogen bond O21-H···O3 2.20 Å | 0.158
- 4: C1-C2-O3-C4 93°; C2-O3-C4-C5 75°; C6-C7-C8-O9 62°; C7-C8-O9-H33 15°; C7-C8-C10-N11 103°; hydrogen bond O9-H···O3 1.78 Å; hydrogen bond O12-H···O9 1.70 Å | 0.194
- 5: C1-C2-O3-C4 80°; C2-O3-C4-C5 77°; C6-C7-C8-O9 57°; C7-C8-O9-H33 160°; C7-C8-C10-N11 -70°; hydrogen bond O9-H···N14 2.11 Å | 0.383

C[C@H](O[C@H]1CC[C@H](NN/C=N/O)C1)C1CCSCC1

- 1: C1-C2-O3-C4 132°; C2-O3-C4-C5 73°; C6-C7-N8-N9 169°; C7-N8-N9-C10 -90°; N8-N9-C10-N11 12°; C2 on C14 equatorial | 0.000
- 2: C1-C2-O3-C4 109°; C2-O3-C4-C5 169°; C6-C7-N8-N9 55°; C7-N8-N9-C10 -109°; N8-N9-C10-N11 15°; C2 on C14 equatorial | 0.042
- 3: C1-C2-O3-C4 67°; C2-O3-C4-C5 148°; C6-C7-N8-N9 61°; C7-N8-N9-C10 -105°; N8-N9-C10-N11 14°; C2 on C14 equatorial | 0.045
- 4: C1-C2-O3-C4 116°; C2-O3-C4-C5 171°; C6-C7-N8-N9 -62°; C7-N8-N9-C10 -99°; N8-N9-C10-N11 -139°; C2 on C14 equatorial | 0.174
- 5: C1-C2-O3-C4 176°; C2-O3-C4-C5 -172°; C6-C7-N8-N9 -60°; C7-N8-N9-C10 -104°; N8-N9-C10-N11 15° | 0.216

C[C@H](O[C@H]1CC[C@@H](NN/C=N/O)C1)C1CCSCC1

- 1: C1-C2-O3-C4 -63°; C2-O3-C4-C5 90°; C6-C7-N8-N9 56°; C7-N8-N9-C10 -97°; N8-N9-C10-N11 150°; C2 on C14 equatorial; hydrogen bond N9-H···O3 1.91 Å | 0.000
- 2: C1-C2-O3-C4 69°; C2-O3-C4-C5 140°; C6-C7-N8-N9 -59°; C7-N8-N9-C10 110°; N8-N9-C10-N11 -15°; C2 on C14 axial | 0.015
- 3: C1-C2-O3-C4 102°; C2-O3-C4-C5 170°; C6-C7-N8-N9 -61°; C7-N8-N9-C10 -155°; N8-N9-C10-N11 -140°; C2 on C14 equatorial | 0.063
- 4: C1-C2-O3-C4 80°; C2-O3-C4-C5 68°; C6-C7-N8-N9 -79°; C7-N8-N9-C10 -90°; N8-N9-C10-N11 12° | 0.115
- 5: C1-C2-O3-C4 149°; C2-O3-C4-C5 86°; C6-C7-N8-N9 -58°; C7-N8-N9-C10 -81°; N8-N9-C10-N11 -9°; C2 on C14 equatorial | 0.162

C[C@H](O[C@H]1CC[C@@H](NN/C=N\O)C1)C1CCSCC1

- 1: C1-C2-O3-C4 67°; C2-O3-C4-C5 141°; C6-C7-N8-N9 176°; C7-N8-N9-C10 94°; N8-N9-C10-N11 -157°; C2 on C14 equatorial | 0.000
- 2: C1-C2-O3-C4 105°; C2-O3-C4-C5 174°; C6-C7-N8-N9 59°; C7-N8-N9-C10 98°; N8-N9-C10-N11 -159°; C2 on C14 equatorial | 0.001
- 3: C1-C2-O3-C4 64°; C2-O3-C4-C5 60°; C6-C7-N8-N9 51°; C7-N8-N9-C10 140°; N8-N9-C10-N11 163°; C2 on C14 equatorial | 0.010
- 4: C1-C2-O3-C4 -60°; C2-O3-C4-C5 95°; C6-C7-N8-N9 -74°; C7-N8-N9-C10 102°; N8-N9-C10-N11 -160°; C2 on C14 axial | 0.073
- 5: C1-C2-O3-C4 82°; C2-O3-C4-C5 64°; C6-C7-N8-N9 63°; C7-N8-N9-C10 -135°; N8-N9-C10-N11 -168° | 0.149

C[C@H](OC1CCC1)[C@@](O)(C(=O)O)c1cscn1

- 1: C1-C2-O3-C4 76°; C2-O3-C4-C5 170°; C1-C2-C8-O9 53°; C2-C8-O9-H29 104°; C2-C8-C10-O11 -120°; hydrogen bond O9-H···O11 2.03 Å | 0.000
- 2: C1-C2-O3-C4 79°; C2-O3-C4-C5 -87°; C1-C2-C8-O9 53°; C2-C8-O9-H29 105°; C2-C8-C10-O11 -121°; hydrogen bond O9-H···O11 2.02 Å | 0.005
- 3: C1-C2-O3-C4 130°; C2-O3-C4-C5 -82°; C1-C2-C8-O9 -69°; C2-C8-O9-H29 -106°; C2-C8-C10-O11 65°; hydrogen bond O9-H···N17 2.00 Å; hydrogen bond O12-H···O9 1.87 Å | 0.024
- 4: C1-C2-O3-C4 126°; C2-O3-C4-C5 -80°; C1-C2-C8-O9 179°; C2-C8-O9-H29 -103°; C2-C8-C10-O11 64°; hydrogen bond O9-H···N17 1.97 Å; hydrogen bond O12-H···O9 1.84 Å | 0.028
- 5: C1-C2-O3-C4 125°; C2-O3-C4-C5 -176°; C1-C2-C8-O9 72°; C2-C8-O9-H29 30°; C2-C8-C10-O11 49°; hydrogen bond O9-H···O3 2.02 Å; hydrogen bond O12-H···O9 1.90 Å | 0.076

C[C@H](O[C@@H]1CC[C@H]1SCc1ccncc1)N(C)C

- 1: C1-C2-O3-C4 169°; C2-O3-C4-C5 -70°; C6-C7-S8-C9 177°; C7-S8-C9-C10 66°; S8-C9-C10-C11 75° | 0.000
- 2: C1-C2-O3-C4 154°; C2-O3-C4-C5 172°; C6-C7-S8-C9 -80°; C7-S8-C9-C10 -64°; S8-C9-C10-C11 -74° | 0.042
- 3: C1-C2-O3-C4 124°; C2-O3-C4-C5 -81°; C6-C7-S8-C9 -179°; C7-S8-C9-C10 -171°; S8-C9-C10-C11 82° | 0.117
- 4: C1-C2-O3-C4 96°; C2-O3-C4-C5 -173°; C6-C7-S8-C9 -73°; C7-S8-C9-C10 -177°; S8-C9-C10-C11 -95° | 0.130
- 5: C1-C2-O3-C4 91°; C2-O3-C4-C5 175°; C6-C7-S8-C9 -75°; C7-S8-C9-C10 -57°; S8-C9-C10-C11 109° | 0.133